Reaction thermochemistry, calculated (gas phase, 298.15 K, ±0.04 eV)

reaction: type | ΔH (eV)
- CC1CCC(SCCl)C1 + Cl (hydrogen chloride) = CSC1CCC(C)C1 + ClCl (chlorine): reverse of the chlorination of a saturated carbon | 1.214
- CC1CCC(S(C)=O)C1 + O (water) = CSC1CCC(C)C1 + OO (hydrogen peroxide): reverse of the oxidation of the sulfur atom with hydrogen peroxide | 2.356
- CSC1CC(C)CC1Cl + Cl (hydrogen chloride) = CSC1CCC(C)C1 + ClCl (chlorine): reverse of the chlorination of a saturated carbon | 1.404
- COC(=O)c1ccc2c([N+](=O)[O-])cc(C(=O)OC)nc2c1 + O (water) = COC(=O)c1ccc2ccc(C(=O)OC)nc2c1 + O[N+](=O)[O-] (nitric acid): reverse of the nitration of the aromatic ring with nitric acid | 1.034
- CO (methanol) + COC(=O)c1ccc2ccc(C(=O)O)cc2n1 = COC(=O)c1ccc2ccc(C(=O)OC)nc2c1 + O (water): reverse of the hydrolysis of the C(=O)-O bond | -0.221
- COC(=O)c1ccc2ccc(C(=O)OC)c([N+](=O)[O-])c2n1 + O (water) = COC(=O)c1ccc2ccc(C(=O)OC)nc2c1 + O[N+](=O)[O-] (nitric acid): reverse of the nitration of the aromatic ring with nitric acid | 0.897
- COC(=O)c1cc(Cl)c2ccc(C(=O)OC)nc2c1 + Cl (hydrogen chloride) = COC(=O)c1ccc2ccc(C(=O)OC)nc2c1 + ClCl (chlorine): reverse of the chlorination of the aromatic ring | 1.235
- CO (methanol) + COC(=O)c1ccc2ccc(C(=O)O)nc2c1 = COC(=O)c1ccc2ccc(C(=O)OC)nc2c1 + O (water): reverse of the hydrolysis of the C(=O)-O bond | -0.075
- COC(=O)c1ccc2ccc(C(=O)OCCl)nc2c1 + Cl (hydrogen chloride) = COC(=O)c1ccc2ccc(C(=O)OC)nc2c1 + ClCl (chlorine): reverse of the chlorination of a saturated carbon | 1.209
- COC(=O)c1ccc2ccc(C)nc2c1 + COC=O (methyl formate) = COC(=O)c1ccc2ccc(C(=O)OC)nc2c1 + C (methane): reverse of the exchange of groups with methane | -0.220
- COC(=O)c1ccc2ccc(C)cc2n1 + COC=O (methyl formate) = COC(=O)c1ccc2ccc(C(=O)OC)nc2c1 + C (methane): reverse of the exchange of groups with methane | -0.387